**Bond lengths and angles (computed, isolated molecules, atoms numbered as in the SMILES, hydrogens last)**

FC(F)c1ncncc1O[C@@H]1CCCC[C@@H]2CCCC[C@H]2C1:

bond	length (Å)
F1-C2	1.357
C2-F3	1.356
C2-C4	1.505
C4:N5	1.327
N5:C6	1.334
C6:N7	1.327
N7:C8	1.335
C8:C9	1.394
C9-O10	1.341
O10-C11	1.447
C11-C12	1.525
C12-C13	1.528
C13-C14	1.528
C14-C15	1.539
C15-C16	1.536
C16-C17	1.533
C17-C18	1.522
C18-C19	1.521
C19-C20	1.521
C20-C21	1.533
C21-C22	1.530
C9:C4	1.401
C22-C11	1.528
C21-C16	1.534

angle	value (degrees)
F1-C2-F3	107.3
F1-C2-C4	110.6
F3-C2-C4	110.9
C2-C4-N5	115.4
C2-C4-C9	122.3
N5-C4-C9	122.3
C4-N5-C6	116.8
N5-C6-N7	126.1
C6-N7-C8	116.9
N7-C8-C9	122.1
C8-C9-O10	126.7
C8-C9-C4	115.8
O10-C9-C4	117.5
C9-O10-C11	118.9

FC(F)c1ncncc1O[C@@H]1CCCC[C@H]2CCCC[C@@H]2C1:

bond	length (Å)
F1-C2	1.356
C2-F3	1.358
C2-C4	1.505
C4:N5	1.327
N5:C6	1.335
C6:N7	1.327
N7:C8	1.335
C8:C9	1.394
C9-O10	1.341
O10-C11	1.441
C11-C12	1.516
C12-C13	1.525
C13-C14	1.534
C14-C15	1.535
C15-C16	1.536
C16-C17	1.533
C17-C18	1.521
C18-C19	1.521
C19-C20	1.520
C20-C21	1.533
C21-C22	1.539
C9:C4	1.401
C22-C11	1.522
C21-C16	1.541

angle	value (degrees)
F1-C2-F3	107.2
F1-C2-C4	110.9
F3-C2-C4	110.6
C2-C4-N5	115.5
C2-C4-C9	122.2
N5-C4-C9	122.3
C4-N5-C6	116.7
N5-C6-N7	126.1
C6-N7-C8	116.9
N7-C8-C9	122.0
C8-C9-O10	126.8
C8-C9-C4	115.9
O10-C9-C4	117.3
C9-O10-C11	119.6

FC(F)c1ncncc1O[C@@H]1CCCC[C@H]2CCCC[C@H]2C1:

bond	length (Å)
F1-C2	1.355
C2-F3	1.358
C2-C4	1.505
C4:N5	1.327
N5:C6	1.334
C6:N7	1.327
N7:C8	1.335
C8:C9	1.394
C9-O10	1.342
O10-C11	1.445
C11-C12	1.515
C12-C13	1.525
C13-C14	1.535
C14-C15	1.536
C15-C16	1.536
C16-C17	1.531
C17-C18	1.526
C18-C19	1.524
C19-C20	1.525
C20-C21	1.534
C21-C22	1.541
C9:C4	1.400
C22-C11	1.522
C21-C16	1.541

angle	value (degrees)
F1-C2-F3	107.3
F1-C2-C4	111.0
F3-C2-C4	110.5
C2-C4-N5	115.5
C2-C4-C9	122.2
N5-C4-C9	122.3
C4-N5-C6	116.7
N5-C6-N7	126.1
C6-N7-C8	116.9
N7-C8-C9	122.1
C8-C9-O10	126.6
C8-C9-C4	115.8
O10-C9-C4	117.6
C9-O10-C11	119.2

CN(C)C(O)(O)CBr:

bond	length (Å)
C1-N2	1.455
N2-C3	1.456
N2-C4	1.449
C4-O5	1.394
C4-O6	1.396
C4-C7	1.528
C7-Br8	1.942

angle	value (degrees)
C1-N2-C3	110.9
C1-N2-C4	115.4
C3-N2-C4	113.7
N2-C4-O5	105.7
N2-C4-O6	109.2
N2-C4-C7	112.7
O5-C4-O6	111.5
O5-C4-C7	111.6
O6-C4-C7	106.2
C4-C7-Br8	112.3